A distorted molecule, calculated positions (Å) and forces (eV/Å, ±0.009). Atoms in the order of the SMILES, hydrogens last

# NC(O)(O)CC(F)F

Energy above the relaxed shape: 1.398 eV

atom x y z Fx Fy Fz
N1 0.145 1.128 1.222 0.102 -0.075 -0.086
C2 0.704 0.323 0.161 -0.010 0.298 0.190
O3 1.988 -0.061 0.556 0.003 -0.083 -0.054
O4 0.703 1.099 -1.005 0.004 -0.112 -0.047
C5 -0.013 -0.976 -0.190 -0.684 0.476 0.729
C6 -1.328 -0.772 -0.887 -1.497 -0.190 1.168
F7 -1.895 -1.980 -1.141 0.025 1.421 0.610
F8 -2.464 0.109 0.160 3.007 -2.220 -2.697
H9 0.150 0.605 2.088 -0.010 0.003 -0.002
H10 -0.815 1.364 1.013 -0.116 -0.057 -0.034
H11 2.390 0.705 0.979 -0.028 -0.017 -0.003
H12 0.966 1.988 -0.749 -0.026 0.015 0.009
H13 0.632 -1.548 -0.856 -0.143 -0.018 -0.188
H14 -0.176 -1.559 0.714 0.056 -0.014 -0.020
H15 -1.251 -0.223 -1.821 -0.683 0.577 0.426